Computed isomers (gas phase, 298.15 K, ±1.4 kJ/mol):

C9H10ClF8NO2:

isomer: relative enthalpy (kJ/mol)
- CO[C@]1(Cl)CN(C(F)F)C[C@@H](C(F)(F)F)[C@H]1OC(F)(F)F: 0
- CO[C@]1(Cl)CN(C(F)F)C[C@H](C(F)(F)F)[C@H]1OC(F)(F)F: 10
- CO[C@]1(Cl)CN(C(F)F)C[C@H](C(F)(F)F)[C@@H]1OC(F)(F)F: 5
- CO[C@]1(Cl)CN(C(F)F)C[C@@H](C(F)(F)F)[C@@H]1OC(F)(F)F: 7

C10H13NO4S:

- COc1ccc([C@H](N[S@@](C)=O)C(=O)O)cc1: 0
- COc1ccc([C@H](N[S@](C)=O)C(=O)O)cc1: 6

C5H9NO5:

- NC(=O)[C@H](O)C(=O)OCCO: 4
- NCCOC(=O)[C@H](O)C(=O)O: 17
- CO[C@]1(O)CCO[C@H]1[N+](=O)[O-]: 381
- NC(=O)COC(=O)[C@H](O)CO: 2
- CCCOC(=O)[C@H](O)[N+](=O)[O-]: 311
- COC(=O)[C@H](O)C(=O)OCN: 50
- NC[C@H](O)C(=O)OCC(=O)O: 7
- CO[C@H](O)C(=O)OCC(N)=O: 39
- CC(=O)NCOC(=O)C(O)O: 0

C18H21N5S:

- CC(C)c1cnc2ncnnc2c1C#CN1CSC[C@H]2CCC[C@@H]21: 0
- CC(C)c1cnc2ncnnc2c1C#CN1CSC[C@H]2CCC[C@H]21: 11